Calculated positions (Å), relaxed molecules. Atoms in the order of the SMILES, hydrogens last

N=C(N)CC=O

atom x y z
N1 1.382 -0.475 -1.397
C2 0.385 -0.032 -0.735
N3 -0.354 1.104 -0.994
C4 -0.134 -0.887 0.392
C5 -0.496 -0.201 1.680
O6 -0.678 0.986 1.823
H7 1.632 0.162 -2.151
H8 -0.740 1.546 -0.173
H9 0.065 1.746 -1.645
H10 -1.044 -1.401 0.064
H11 0.599 -1.666 0.596
H12 -0.617 -0.882 2.540

C=C[C@H](N)O/C=C/Br

atom x y z
C1 -0.792 -1.816 0.025
C2 -0.155 -1.077 0.928
C3 -0.032 0.418 0.872
N4 -0.685 0.987 2.003
O5 -0.587 0.962 -0.341
C6 0.183 0.947 -1.452
C7 1.333 0.294 -1.626
Br8 2.261 0.451 -3.256
H9 -0.868 -2.887 0.140
H10 -1.248 -1.368 -0.846
H11 0.298 -1.531 1.801
H12 1.022 0.713 0.899
H13 -0.624 1.996 1.985
H14 -1.661 0.722 2.019
H15 -0.244 1.552 -2.240
H16 1.797 -0.364 -0.911